Geometry, computed (gas phase, Å, at the energy minimum):

COc1cccc(Cn2ncc(B(O)O)n2)c1, C10H12BN3O3

29
COc1cccc(Cn2ncc(B(O)O)n2)c1 C10H12BN3O3
H 0.8232 -0.8333 -4.2970
O -3.9529 -0.2063 2.3758
C 1.2058 0.0490 -1.0526
H 3.0742 -3.2901 -1.4109
C 0.7160 -0.2399 -3.4008
N -1.4079 0.9103 1.4634
H -0.3532 2.8551 0.0883
H 0.2817 -0.6926 3.7458
H 1.6658 -0.2782 -0.1316
H 1.8767 -2.5097 -0.3544
C 0.4668 1.2364 -1.0576
C -0.0056 0.9382 -3.3947
N -0.1360 1.2199 1.3200
C 0.3447 2.0319 0.2167
H -0.4768 1.2798 -4.3054
B -2.7858 -0.5306 2.9944
H -3.6708 -1.6941 4.2597
O -2.7870 -1.3857 4.0496
C -1.4332 0.0605 2.5069
H -0.7186 2.5949 -2.2144
N 0.6979 0.6345 2.1724
C 2.6141 -2.3456 -1.1415
C -0.1086 -0.1013 2.9374
H 1.3085 2.4230 0.5346
H 3.3790 -1.6553 -0.7825
O 2.0024 -1.8600 -2.3223
C 1.3219 -0.6899 -2.2232
H -3.8025 0.3977 1.6443
C -0.1398 1.6814 -2.2204

Rotational constants (GHz): 0.759, 0.247, 0.229

CC(C)(Br)CCN, C5H12BrN

19
CC(C)(Br)CCN C5H12BrN
H -0.3568 -1.0779 0.9488
N -2.2660 -1.5921 -0.8262
H -1.2358 0.0676 -1.7248
H -3.0392 -1.0108 -0.5278
H 1.5687 -0.0888 -1.4845
H 2.6435 0.7694 -0.3794
H 1.7868 1.8284 1.6930
H -0.3050 -1.4042 -1.4635
H 0.1160 1.5648 2.2098
C 0.5953 0.6986 0.2892
Br 0.0950 2.3627 -0.6717
H 1.2773 0.2295 2.2597
H -2.5510 -2.0179 -1.6978
H 2.0504 -0.8449 0.0417
C 1.7865 0.1014 -0.4366
C 0.9658 1.1145 1.7006
C -1.0764 -0.7654 -1.0335
C -0.6129 -0.2278 0.3091
H -1.4423 0.2929 0.7939

Rotational constants (GHz): 2.259, 1.090, 0.897

CC(=O)CSCCCO, C6H12O2S

21
CC(=O)CSCCCO C6H12O2S
H 0.6725 0.8441 -1.4004
H 0.7139 -1.2850 -0.2460
H 1.8005 0.8489 1.4858
O -0.9877 -0.0658 -1.5945
H 1.3278 -1.9599 1.2472
O 1.3850 1.4157 -1.0812
C -3.0973 -0.5628 -0.6077
H -3.2442 -1.1727 0.2824
C 2.0907 0.0365 0.8182
H -2.0468 1.0820 1.2272
C 2.4231 0.6188 -0.5483
H 3.0015 -0.4022 1.2311
C -1.2239 0.6595 0.6537
H 3.2907 1.2711 -0.4581
C 0.9901 -1.0356 0.7798
C -1.7110 0.0127 -0.6167
H -3.8156 0.2577 -0.5682
H 2.6886 -0.1874 -1.2403
H -3.2657 -1.1503 -1.5039
S -0.5185 -0.6447 1.6984
H -0.4738 1.4193 0.4415

Rotational constants (GHz): 1.869, 1.033, 0.760

N#CN1C[C@@H]1S, C3H4N2S

10
N#CN1C[C@@H]1S C3H4N2S
H 0.0365 -1.5626 -1.5779
C -0.3145 -0.8712 -0.8279
H 0.6341 0.5716 2.3784
S -0.2783 -0.2685 1.8754
C -0.3094 1.5280 -0.6035
N 0.4193 0.4078 -0.7983
H -1.3840 -0.8168 -0.6775
H 1.5309 -0.9751 0.3850
N -0.8765 2.5334 -0.4873
C 0.5419 -0.5465 0.3336

Rotational constants (GHz): 4.666, 2.524, 1.826

C#Cc1cc[nH]c1[Si](C)(C)C, C9H13NSi

24
C#Cc1cc[nH]c1[Si](C)(C)C C9H13NSi
Si 0.2664 -0.9993 -0.3805
H 0.9349 -2.4550 1.5266
H 1.0975 -1.4298 -2.6715
H -2.0850 -1.0101 -1.1105
H -1.3728 -2.6184 -1.2839
H 0.4357 0.2022 -2.5228
C -1.3558 1.9958 -0.7155
H 1.3023 -0.0049 2.3260
C 0.1181 0.5335 0.6693
H -2.5993 2.4325 -2.5636
H 2.0404 -0.1573 -1.8866
H -1.8728 -2.0360 0.3079
H 2.3597 -1.7704 0.7273
C -2.0174 2.2251 -1.7006
H 1.4934 -3.1130 -0.0041
C 0.4414 1.9145 2.4318
C -1.4238 -1.7387 -0.6402
C -0.3703 2.5838 1.5523
C -0.5768 1.7184 0.4407
N 0.7253 0.6913 1.8919
H -0.7746 3.5727 1.6772
C 1.3649 -2.1878 0.5595
C 1.0347 -0.5573 -2.0191
H 0.8340 2.2083 3.3885

Rotational constants (GHz): 1.207, 0.856, 0.594

[SiH3]C1C=CNC=C1, C5H9NSi

16
[SiH3]C1C=CNC=C1 C5H9NSi
C -1.2903 0.4476 0.1140
H 0.4686 1.8354 -2.2278
N 0.3582 1.2422 -1.4257
H 1.4222 0.6040 1.8171
C 0.4546 -1.0512 -0.7543
C -0.8475 1.3846 -0.7302
C 0.8392 -0.0637 -1.5692
H -1.1386 -1.6470 0.5532
Si 0.5180 -0.5489 1.9909
C -0.4762 -0.7896 0.4045
H -0.3887 -0.2885 3.1311
H 1.3206 -1.7570 2.2841
H 1.5348 -0.2192 -2.3795
H -1.3934 2.2956 -0.9229
H 0.8481 -2.0446 -0.9095
H -2.2297 0.6003 0.6240

Rotational constants (GHz): 3.872, 1.761, 1.492